Relaxed molecules: calculated positions (Å); atoms in the order of the SMILES, hydrogens last

atom x y z
O1 -1.695 -0.848 -3.625
N2 -1.701 0.276 -3.143
O3 -2.545 1.129 -3.377
C4 -0.626 0.620 -2.209
C5 0.339 -0.331 -1.919
C6 1.328 -0.011 -1.002
C7 1.351 1.235 -0.370
C8 2.340 1.512 0.722
Si9 1.578 1.197 2.407
O10 1.036 -0.350 2.544
C11 0.059 -0.969 1.807
C12 -1.108 -0.312 1.432
C13 -2.048 -0.978 0.654
C14 -1.840 -2.296 0.267
C15 -0.684 -2.955 0.678
C16 0.266 -2.296 1.448
C17 0.376 2.177 -0.708
C18 -0.618 1.878 -1.628
H19 0.296 -1.299 -2.393
H20 2.074 -0.751 -0.749
H21 2.664 2.556 0.701
H22 3.229 0.889 0.609
H23 0.483 2.170 2.600
H24 2.580 1.339 3.473
H25 -1.271 0.715 1.731
H26 -2.947 -0.459 0.350
H27 -2.571 -2.806 -0.344
H28 -0.519 -3.985 0.395
H29 1.172 -2.790 1.769
H30 0.386 3.150 -0.233
H31 -1.383 2.592 -1.889

Bonds of each atom but hydrogen, with their lengths:
O1: N2 1.223
N2: O1 1.223, O3 1.223, C4 1.465
O3: N2 1.223
C4: N2 1.465, C5 1.386, C18 1.386
C5: C4 1.386, C6 1.386, H19 1.079
C6: C5 1.386, C7 1.397, H20 1.081
C7: C6 1.397, C8 1.499, C17 1.397
C8: C7 1.499, Si9 1.876, H21 1.093, H22 1.091
Si9: C8 1.876, O10 1.645, H23 1.477, H24 1.470
O10: Si9 1.645, C11 1.371
C11: O10 1.371, C12 1.391, C16 1.390
C12: C11 1.391, C13 1.390, H25 1.082
C13: C12 1.390, C14 1.389, H26 1.082
C14: C13 1.389, C15 1.393, H27 1.081
C15: C14 1.393, C16 1.389, H28 1.081
C16: C11 1.390, C15 1.389, H29 1.081
C17: C7 1.397, C18 1.387, H30 1.083
C18: C4 1.386, C17 1.387, H31 1.078

Double bond: O1=N2
Aromatic bonds: C4:C5, C4:C18, C5:C6, C6:C7, C7:C17, C11:C12, C11:C16, C12:C13, C13:C14, C14:C15, C15:C16, C17:C18

SMILES: O=[N+]([O-])c1ccc(C[SiH2]Oc2ccccc2)cc1

atom x y z
C1 3.023 0.063 -0.182
C2 1.556 -0.255 -0.242
O3 1.172 -1.364 -0.568
C4 0.619 0.876 0.102
C5 -0.834 0.505 0.407
C6 -0.984 -0.390 1.636
P7 -1.695 -0.112 -1.062
O8 -1.364 0.669 -2.255
O9 -1.473 -1.668 -1.102
O10 -3.235 -0.067 -0.670
H11 3.230 0.995 -0.708
H12 3.599 -0.750 -0.612
H13 3.315 0.208 0.859
H14 1.048 1.421 0.948
H15 0.651 1.560 -0.753
H16 -1.349 1.450 0.603
H17 -2.031 -0.609 1.831
H18 -0.464 -1.336 1.501
H19 -0.570 0.107 2.514
H20 -0.519 -1.846 -0.996
H21 -3.698 0.542 -1.252

Bonds of each atom but hydrogen, with their lengths:
C1: C2 1.502, H11 1.090, H12 1.085, H13 1.091
C2: C1 1.502, O3 1.218, C4 1.508
O3: C2 1.218
C4: C2 1.508, C5 1.530, H14 1.094, H15 1.095
C5: C4 1.530, C6 1.528, P7 1.811, H16 1.094
C6: C5 1.528, H17 1.087, H18 1.088, H19 1.091
P7: C5 1.811, O8 1.464, O9 1.572, O10 1.590
O8: P7 1.464
O9: P7 1.572, H20 0.976
O10: P7 1.590, H21 0.961

Double bonds: C2=O3, P7=O8

SMILES: CC(=O)C[C@H](C)P(=O)(O)O